Calculated positions (Å), displacements from the relaxed shape (Å), forces (eV/Å, ±0.009) and work on the way back, half of force times distance (eV), distorted molecules. Atoms in the order of the SMILES, hydrogens last

## CC(C)(C)C#CCCc1ccccc1

atom,x (Å),y (Å),z (Å),dx (Å),dy (Å),dz (Å),Fx (eV/Å),Fy (eV/Å),Fz (eV/Å),work (eV)
C1,-1.783,-1.187,2.620,0.071,-0.062,0.023,-4.706,1.051,-2.457,0.228
C2,-0.508,-1.410,1.950,-0.025,-0.013,-0.021,2.158,-0.710,1.807,0.041
C3,0.525,-0.339,2.406,0.023,-0.033,0.006,-3.155,1.476,1.655,0.056
C4,0.015,-2.825,2.464,-0.016,-0.060,0.035,6.732,6.879,-1.738,0.291
C5,-0.561,-1.303,0.524,0.045,0.072,0.018,-1.421,-0.172,-9.715,0.126
C6,-0.725,-1.247,-0.801,-0.012,0.064,-0.106,1.240,-1.206,12.004,0.682
C7,-0.746,-1.242,-2.177,0.043,-0.079,-0.029,-1.279,4.220,-2.491,0.158
C8,0.507,-0.445,-2.731,0.062,-0.001,-0.010,-2.740,-0.015,-1.198,0.079
C9,0.646,0.903,-2.144,0.030,-0.033,0.007,-1.241,2.332,-1.289,0.062
C10,-0.108,1.989,-2.700,0.019,-0.017,-0.049,0.827,0.977,1.426,0.035
C11,-0.008,3.303,-2.159,0.009,0.030,-0.067,0.932,-2.221,1.406,0.076
C12,0.839,3.452,-1.022,-0.004,-0.038,-0.001,0.316,1.363,0.709,0.027
C13,1.607,2.414,-0.408,0.016,-0.018,0.108,-3.385,0.294,-4.849,0.292
C14,1.479,1.186,-1.087,0.003,0.021,-0.008,1.092,-0.775,1.533,0.013
H15,-2.645,-1.895,2.397,-0.078,0.003,0.083,1.415,0.108,-0.180,0.062
H16,-2.289,-0.244,2.261,-0.048,-0.082,-0.007,0.810,-0.460,0.535,0.002
H17,-1.773,-1.178,3.646,-0.006,-0.065,-0.039,0.640,0.220,2.530,0.058
H18,1.443,-0.557,2.046,-0.049,-0.062,0.061,2.887,-0.461,-1.475,0.101
H19,0.631,-0.265,3.489,0.049,0.020,0.001,-0.199,-0.584,0.239,0.011
H20,0.202,0.700,2.167,0.032,0.028,0.114,0.236,-0.822,-0.489,0.036
H21,1.046,-2.922,1.910,0.044,0.058,-0.076,-1.844,-0.415,1.352,0.104
H22,0.123,-2.810,3.500,-0.010,-0.033,-0.014,0.468,0.272,1.716,0.019
H23,-0.587,-3.499,2.232,0.074,0.055,0.094,-5.114,-5.990,-2.404,0.467
H24,-0.855,-2.168,-2.635,0.032,-0.025,-0.020,-0.003,-1.735,-0.717,-0.029
H25,-1.698,-0.620,-2.436,-0.012,-0.025,-0.034,1.418,-0.990,-0.057,-0.005
H26,0.427,-0.453,-3.835,0.091,-0.064,-0.030,-0.018,0.377,0.490,0.020
H27,1.293,-1.050,-2.508,-0.037,-0.007,-0.001,2.589,-1.539,0.758,0.043
H28,-0.771,1.871,-3.518,0.027,0.027,-0.031,-0.437,-0.490,-0.693,0.002
H29,-0.641,4.121,-2.474,-0.041,0.030,0.020,0.229,-0.050,-0.238,0.008
H30,0.934,4.489,-0.598,0.001,0.014,-0.013,-0.162,-1.122,-0.372,0.006
H31,2.273,2.633,0.329,0.011,0.041,0.013,1.578,0.224,1.995,-0.026
H32,2.056,0.339,-0.739,0.005,-0.002,-0.060,0.136,-0.035,0.206,0.006

Sum of the work: 3.050 eV. Energy above the relaxed shape: 3.019 eV

## CO/C(C[S@@](C)=O)=N/CC(C)C

atom,x (Å),y (Å),z (Å),dx (Å),dy (Å),dz (Å),Fx (eV/Å),Fy (eV/Å),Fz (eV/Å),work (eV)
C1,-1.274,-0.422,-2.934,0.071,-0.036,-0.056,-1.759,5.489,6.383,0.340
O2,-0.758,-1.425,-2.114,-0.013,0.013,0.012,1.809,-0.867,-0.452,0.020
C3,-0.323,-1.157,-0.858,0.286,0.034,-0.061,-6.826,4.588,2.756,0.982
C4,0.090,-2.331,-0.168,0.024,0.033,-0.023,1.518,0.411,3.354,0.014
S5,1.837,-2.130,0.078,-0.024,0.045,-0.035,1.553,-0.901,2.001,0.074
C6,2.259,-1.655,-1.564,-0.025,-0.029,-0.022,0.616,1.936,-0.853,0.026
O7,2.063,-0.991,1.050,-0.010,0.023,0.043,-0.384,-0.809,-1.499,0.040
N8,-0.931,-0.113,-0.195,0.086,-0.006,0.101,2.305,-2.463,-2.536,0.022
C9,-0.685,0.167,1.258,0.157,-0.012,0.142,-7.151,-1.363,-4.378,0.864
C10,0.056,1.322,1.321,0.117,-0.153,0.006,-1.071,7.015,-1.225,0.603
C11,0.278,1.691,2.679,0.033,0.036,-0.116,-0.002,-2.476,6.356,0.413
C12,-0.747,2.631,0.658,0.071,-0.039,-0.097,-4.265,-1.502,1.072,0.174
H13,-1.243,-0.704,-3.896,0.129,0.038,0.007,0.028,-1.031,-3.203,0.029
H14,-0.697,0.690,-2.700,0.058,0.165,0.100,-1.369,-3.184,-0.906,0.348
H15,-2.384,-0.182,-2.464,-0.036,-0.002,0.049,2.492,-0.507,-1.733,0.087
H16,-0.284,-2.590,0.872,0.044,-0.034,0.021,0.070,1.077,-1.180,0.029
H17,-0.070,-3.181,-0.688,-0.008,0.073,0.073,-0.258,-2.691,-2.091,0.174
H18,3.340,-1.525,-1.495,-0.025,-0.019,0.055,0.131,-0.347,-0.171,0.003
H19,1.926,-0.568,-1.733,0.129,0.105,-0.001,-0.106,-1.715,-0.165,0.097
H20,2.013,-2.419,-2.349,0.037,-0.045,-0.080,-0.055,0.935,0.883,0.057
H21,-0.428,-0.657,1.716,-0.103,-0.039,0.060,2.626,-3.963,2.581,-0.019
H22,-1.818,0.210,1.664,0.021,-0.094,0.114,2.211,0.856,-0.728,0.059
H23,0.950,1.330,0.793,0.065,-0.029,0.014,1.609,-0.656,-0.968,-0.055
H24,-0.659,1.691,3.352,0.020,-0.020,-0.023,0.769,0.205,-1.435,-0.022
H25,0.810,0.786,3.230,-0.031,-0.039,0.057,-0.444,1.675,-1.081,0.057
H26,0.794,2.563,3.015,-0.006,-0.015,0.048,0.602,0.740,-0.623,0.022
H27,-0.252,3.539,0.905,-0.022,-0.044,0.050,0.918,0.640,-0.463,0.036
H28,-1.204,2.549,-0.412,-0.143,0.023,-0.116,1.548,0.057,1.807,0.215
H29,-1.838,2.868,1.317,-0.084,0.053,0.016,2.888,-1.153,-1.501,0.164

Sum of the work: 4.850 eV. Energy above the relaxed shape: 5.107 eV